# Tautomers (calculated, isolated molecules, 298.15 K, ±2 kJ/mol)

tautomer A: tautomer B, ΔH (A to B) (kJ/mol), ΔG (A to B) (kJ/mol), B at equilibrium (%)
- NC(O)(CC(=O)O)[N+](=O)[O-]: NC(O)(C=C(O)O)[N+](=O)[O-], 87.2, 87.6, <1
- NC(O)(CC(=O)O)c1ccc(Cl)cc1: NC(O)(C=C(O)O)c1ccc(Cl)cc1, 83.7, 84.5, <1
- NC(O)(CC=O)OC(F)(F)F: NC(O)(C=CO)OC(F)(F)F, 36.4, 37.9, <1
- NC(O)(C[N+](=O)[O-])c1ccncc1: NC(O)(C=[N+]([O-])O)c1ccncc1, 51.3, 50.6, <1
- NC(O)(Cc1ccccc1)C[N+](=O)[O-]: NC(O)(C=[N+]([O-])O)Cc1ccccc1, 52.0, 52.4, <1
- NC(O)(S)CC=O: NC(O)(S)C=CO, 25.7, 25.4, <1
- Nc1ccc(C(N)(O)CC=O)cc1: Nc1ccc(C(N)(O)C=CO)cc1, 37.1, 36.9, <1
- C#CCCC(O)(O)NC(C)=O: C#CCCC(O)(O)NC(=C)O, 107.1, 112.2, <1
- C#CCCC(O)(O)NC(C)=O: C#CCCC(O)(O)N=C(C)O, 53.4, 53.3, <1